Calculated positions (Å) and forces (eV/Å, ±0.009), a distorted molecule. Atoms in the order of the SMILES, hydrogens last

C=C/C=N\C(=O)CCOC

Energy above the relaxed shape: 0.20 eV

| atom | x (Å) | y (Å) | z (Å) | Fx (eV/Å) | Fy (eV/Å) | Fz (eV/Å) |
| --- | --- | --- | --- | --- | --- | --- |
| C1 | -2.34 | 1.91 | 0.80 | 0.69 | 0.27 | 0.33 |
| C2 | -1.51 | 0.85 | 0.91 | -0.93 | 0.70 | 0.65 |
| C3 | -1.86 | -0.40 | 0.26 | 0.60 | -0.63 | -0.47 |
| N4 | -1.16 | -1.48 | 0.28 | -0.13 | 0.39 | 0.26 |
| C5 | -0.01 | -1.62 | 1.13 | -1.15 | -0.06 | -1.45 |
| O6 | -0.15 | -1.71 | 2.31 | 0.46 | 0.03 | 0.70 |
| C7 | 1.26 | -1.88 | 0.33 | -0.26 | 0.46 | 1.43 |
| C8 | 1.40 | -0.92 | -0.80 | 0.97 | 0.34 | -1.25 |
| O9 | 1.36 | 0.38 | -0.29 | -0.27 | 1.13 | 0.71 |
| C10 | 1.37 | 1.40 | -1.28 | 0.76 | -1.19 | -0.26 |
| H11 | -3.22 | 1.84 | 0.19 | -0.20 | 0.11 | -0.13 |
| H12 | -2.15 | 2.87 | 1.32 | -0.13 | -0.88 | -0.42 |
| H13 | -0.68 | 0.88 | 1.60 | 0.18 | -0.10 | -0.28 |
| H14 | -2.77 | -0.42 | -0.37 | 0.39 | 0.09 | 0.36 |
| H15 | 1.18 | -2.89 | -0.03 | 0.20 | -0.43 | -0.13 |
| H16 | 2.06 | -1.77 | 1.07 | 0.08 | -0.23 | -0.41 |
| H17 | 2.38 | -1.05 | -1.31 | -0.55 | -0.19 | 0.18 |
| H18 | 0.61 | -1.03 | -1.54 | -0.10 | -0.27 | -0.08 |
| H19 | 1.31 | 2.36 | -0.82 | 0.16 | 0.25 | 0.39 |
| H20 | 0.53 | 1.29 | -1.95 | -0.40 | -0.12 | -0.31 |
| H21 | 2.31 | 1.29 | -1.88 | -0.37 | 0.33 | 0.18 |